Calculated reaction enthalpies from bond strengths (isolated molecules, 298.15 K, bond dissociation enthalpies in kcal/mol, ±0.6 kcal/mol)

CC(=O)c1[nH]cnc1F + chloromethane (CCl) -> fluoromethane (CF) + CC(=O)c1[nH]cnc1Cl
Broken: F-C in CC(=O)c1[nH]cnc1F 129.5, C-Cl in chloromethane (CCl) 83.6
Formed: F-C in fluoromethane (CF) 110.3, C-Cl in CC(=O)c1[nH]cnc1Cl 99.5
ΔH = 213.1 - 209.8 = 3.3 kcal/mol

CC(=O)c1[nH]ncc1NNC(C(O)F)[N+](=O)[O-] + chloromethane (CCl) -> methane (C) + CC(=O)c1[nH]ncc1NNC([N+](=O)[O-])C(O)(F)Cl
Broken: H-C in CC(=O)c1[nH]ncc1NNC(C(O)F)[N+](=O)[O-] 103.5, C-Cl in chloromethane (CCl) 83.6
Formed: H-C in methane (C) 104.7, C-Cl in CC(=O)c1[nH]ncc1NNC([N+](=O)[O-])C(O)(F)Cl 83.8
ΔH = 187.1 - 188.5 = -1.4 kcal/mol

CC(=O)c1c([N+](=O)[O-])cnnc1SCCl + hydrogen chloride (Cl) -> CC(=O)c1c([N+](=O)[O-])cnnc1SC(Cl)Cl + hydrogen ([H][H])
Broken: C-H in CC(=O)c1c([N+](=O)[O-])cnnc1SCCl 95.0, Cl-H in hydrogen chloride (Cl) 103.0
Formed: C-Cl in CC(=O)c1c([N+](=O)[O-])cnnc1SC(Cl)Cl 72.9, H-H in hydrogen ([H][H]) 104.1
ΔH = 198.0 - 177.0 = 21.0 kcal/mol